Acidities of CC(C)NC(N)=O, computed (isolated molecules, 298.15 K, ±1.8 kJ/mol):

| ion formed | atom | deprotonation enthalpy (kJ/mol) |
| --- | --- | --- |
| CC(C)[N-]C(N)=O | N | 1506.7 |
| CC(C)NC([NH-])=O | N | 1515.6 |